**Computed vibrations (gas phase, harmonic)**

**CCOCN(C)[C@H]1NCC[C@@](C)(SCNc2nnc(Br)[nH]2)[C@@H]1C#N, C14H24BrN7OS**

Harmonic vibrations (cm^-1): 18, 28, 39, 47, 53, 59, 65, 96, 104, 115, 124, 156, 170, 177, 193, 203, 229, 233, 241, 247, 260, 270, 275, 302, 322, 334, 352, 369, 377, 395, 414, 418, 425, 435, 456, 492, 541, 546, 576, 590, 633, 666, 681, 697, 724, 736, 767, 802, 842, 858, 866, 899, 914, 923, 948, 961, 969, 992, 996, 1007, 1021, 1033, 1041, 1056, 1062, 1083, 1102, 1107, 1118, 1130, 1134, 1150, 1157, 1166, 1199, 1203, 1239, 1248, 1265, 1275, 1277, 1294, 1310, 1325, 1339, 1344, 1376, 1378, 1380, 1392, 1406, 1408, 1415, 1419, 1424, 1430, 1453, 1465, 1466, 1482, 1486, 1492, 1495, 1496, 1498, 1500, 1508, 1510, 1518, 1522, 1526, 1543, 1615, 2293, 2976, 2982, 3007, 3028, 3041, 3042, 3046, 3060, 3069, 3089, 3093, 3093, 3096, 3103, 3108, 3117, 3119, 3120, 3129, 3132, 3133, 3134, 3488, 3580
Zero-point energy: 250.2 kcal/mol
Entropy at 298.15 K (vibrations below 60 cm^-1 counted as 60): 704.9 J/(mol K)
Rotational constants (GHz): 0.208, 0.164, 0.111

**C=Cn1ccc(N(N[C@H](O)c2coc([C@H](CO)NO)n2)C(N)=O)n1, C12H17N7O5**

Harmonic vibrations (cm^-1): 13, 17, 26, 36, 48, 78, 89, 90, 97, 104, 112, 113, 141, 175, 195, 214, 242, 252, 297, 309, 323, 328, 349, 362, 372, 380, 412, 438, 448, 463, 484, 493, 504, 524, 595, 605, 630, 636, 665, 687, 696, 710, 720, 751, 766, 775, 777, 792, 824, 870, 886, 897, 908, 945, 978, 983, 990, 997, 1000, 1024, 1046, 1075, 1083, 1086, 1091, 1094, 1116, 1137, 1145, 1172, 1213, 1217, 1233, 1264, 1278, 1303, 1318, 1323, 1348, 1355, 1371, 1378, 1385, 1394, 1408, 1410, 1430, 1437, 1446, 1469, 1498, 1502, 1517, 1556, 1601, 1625, 1626, 1657, 1705, 1759, 3008, 3032, 3081, 3122, 3182, 3211, 3262, 3284, 3302, 3308, 3489, 3498, 3515, 3715, 3776, 3785, 3836
Zero-point energy: 201.7 kcal/mol
Entropy at 298.15 K (vibrations below 60 cm^-1 counted as 60): 673.5 J/(mol K)
Rotational constants (GHz): 0.318, 0.169, 0.131